Computed positions (Å), relaxed positions (Å), forces (kcal/mol/Å, ±0.2) and work on the way back, half of force times distance (kcal/mol), distorted molecules. Atoms in the order of the SMILES, hydrogens last

C=C[C@@H](CC#N)[S@](C)=O:

atom  x (Å)   y (Å)   z (Å)   x0 (Å)  y0 (Å)  z0 (Å)  Fx (kcal/mol/Å)  Fy (kcal/mol/Å)  Fz (kcal/mol/Å)  work (kcal/mol)
C1    0.689   -1.248  -2.439  0.719   -1.165  -2.238  -100.9           80.0             338.7            35.8
C2    0.687   -0.825  -0.991  0.592   -0.858  -0.947  -108.8           -55.4            -72.6            4.5
C3    -0.695  -0.551  -0.257  -0.686  -0.383  -0.346  230.9            87.4             33.5             6.9
C4    -1.085  -0.870  1.122   -0.994  -0.870  1.073   80.2             81.8             16.7             3.2
C5    0.177   -0.788  1.885   0.177   -0.897  1.948   -1.2             -34.3            40.2             3.1
N6    1.095   -0.965  2.579   1.120   -0.915  2.616   -8.5             12.3             -15.5            -0.1
S7    -0.836  1.621   -0.446  -0.823  1.458   -0.445  129.0            -69.6            -51.0            6.5
C8    0.802   2.005   0.487   0.673   1.935   0.428   -51.1            -63.7            32.1             4.6
O9    -1.896  1.688   0.452   -1.959  1.820   0.439   -118.7           42.3             94.1             5.9
H10   -0.054  -1.124  -2.974  -0.123  -1.113  -2.914  -159.0           21.1             -116.2           2.1
H11   1.528   -1.394  -2.644  1.668   -1.479  -2.647  287.4            -59.5            -100.4           22.8
H12   1.434   -0.986  -0.248  1.451   -0.919  -0.288  27.6             -0.2             -6.8             0.4
H13   -1.458  -0.623  -0.740  -1.525  -0.676  -0.980  -192.3           -29.4            -152.0           25.5
H14   -1.397  -1.826  1.032   -1.400  -1.879  1.028   -34.0            -70.4            16.6             1.9
H15   -1.761  -0.100  1.524   -1.752  -0.214  1.507   -7.3             -11.8            -7.4             0.7
H16   1.581   1.560   -0.134  1.546   1.569   -0.107  2.1              -4.1             13.0             0.1
H17   0.824   3.031   0.402   0.666   3.022   0.424   7.6              53.7             5.2              -0.8
H18   0.644   1.629   1.627   0.650   1.567   1.449   17.4             19.8             -68.0            5.5

Sum of the work: 128.6 kcal/mol. Energy above the relaxed shape: 130.4 kcal/mol

CCC[C@@H](C)OC(=O)CF:

atom  x (Å)   y (Å)   z (Å)   x0 (Å)  y0 (Å)  z0 (Å)  Fx (kcal/mol/Å)  Fy (kcal/mol/Å)  Fz (kcal/mol/Å)  work (kcal/mol)
C1    -0.408  -3.293  -0.119  -0.404  -3.273  -0.098  -6.8             -7.1             2.4              -0.1
C2    0.046   -1.865  -0.434  0.057   -1.857  -0.407  30.6             -11.2            48.0             0.8
C3    -1.014  -0.847  -0.149  -1.031  -0.829  -0.132  -13.9            13.5             -3.1             0.2
C4    -0.609  0.578   -0.468  -0.622  0.591   -0.455  -37.2            13.7             29.8             0.5
C5    -1.800  1.611   -0.224  -1.732  1.597   -0.246  60.3             -5.5             -13.4            2.2
O6    0.458   0.887   0.454   0.476   0.906   0.445   21.3             25.2             -23.1            0.5
C7    1.330   1.851   0.011   1.313   1.850   0.040   -16.2            -26.7            46.1             0.8
O8    1.265   2.475   -1.000  1.248   2.462   -0.995  -2.0             3.3              -15.8            0.0
C9    2.398   2.111   1.061   2.419   2.131   1.034   33.6             39.9             -27.1            1.1
F10   2.410   1.271   2.116   2.417   1.277   2.107   -3.1             -7.2             5.7              -0.1
H11   0.392   -4.035  -0.286  0.379   -4.000  -0.305  -8.2             8.5              -3.9             0.2
H12   -1.291  -3.552  -0.738  -1.275  -3.540  -0.697  11.3             -1.0             9.0              0.3
H13   -0.682  -3.405  0.951   -0.682  -3.371  0.951   0.2              5.3              -14.4            0.1
H14   0.947   -1.659  0.247   0.938   -1.615  0.188   -24.7            -1.9             -26.7            0.9
H15   0.347   -1.775  -1.455  0.356   -1.788  -1.456  9.1              -1.0             -16.5            0.1
H16   -1.316  -0.856  0.892   -1.334  -0.876  0.917   -1.3             -4.8             6.6              0.1
H17   -1.909  -1.065  -0.738  -1.917  -1.063  -0.729  -0.7             -1.2             -0.2             0.0
H18   -0.252  0.647   -1.470  -0.237  0.661   -1.473  7.7              5.6              -16.8            0.1
H19   -1.384  2.627   -0.452  -1.385  2.604   -0.468  -15.2            -19.5            4.2              0.2
H20   -2.590  1.346   -0.901  -2.566  1.367   -0.907  -11.5            2.8              -3.6             -0.1
H21   -2.099  1.557   0.815   -2.085  1.557   0.784   -4.3             -0.6             2.1              -0.1
H22   2.294   3.181   1.406   2.295   3.153   1.392   -2.8             -25.7            -5.0             0.4
H23   3.398   2.087   0.517   3.370   2.051   0.511   -26.3            -4.4             15.8             0.4

Sum of the work: 8.7 kcal/mol. Energy above the relaxed shape: 8.9 kcal/mol

CC(C)(C)/N=C\C=C\c1ccco1:

atom  x (Å)   y (Å)   z (Å)   x0 (Å)  y0 (Å)  z0 (Å)  Fx (kcal/mol/Å)  Fy (kcal/mol/Å)  Fz (kcal/mol/Å)  work (kcal/mol)
C1    -1.998  1.320   -0.867  -2.006  1.333   -0.926  23.5             30.9             -213.0           6.4
C2    -1.890  -0.030  -1.716  -1.806  0.031   -1.701  87.4             83.4             42.5             6.5
C3    -2.839  0.017   -2.991  -2.756  0.032   -2.897  207.6            -58.6            10.9             8.7
C4    -2.008  -1.059  -0.622  -2.117  -1.197  -0.843  -335.3           -78.5            -406.7           68.6
N5    -0.356  0.008   -2.193  -0.454  -0.046  -2.279  -128.9           -0.6             -2.2             6.4
C6    0.536   0.031   -1.308  0.614   -0.074  -1.580  102.5            -16.8            -268.1           41.3
C7    0.877   -0.110  -0.074  0.835   -0.042  -0.135  -147.1           11.1             138.8            -0.8
C8    2.116   -0.076  0.312   2.090   -0.083  0.348   -50.8            -0.4             90.5             2.3
C9    2.445   -0.045  1.638   2.437   -0.057  1.743   23.8             -0.4             143.7            7.5
C10   3.667   -0.013  2.401   3.643   -0.092  2.381   -28.3            -23.3            -79.0            2.0
C11   3.287   -0.066  3.748   3.363   -0.037  3.779   -55.5            20.6             -17.0            -2.1
C12   1.911   0.036   3.907   2.013   0.026   3.886   171.7            -20.7            -293.6           11.9
O13   1.344   -0.058  2.587   1.430   0.016   2.659   39.1             16.5             22.3             3.1
H14   -1.610  2.322   -1.426  -1.742  2.182   -1.555  -35.2            -50.8            13.2             5.0
H15   -2.912  1.371   -0.537  -3.054  1.431   -0.640  -118.8           20.6             36.9             7.2
H16   -1.400  1.378   -0.140  -1.404  1.381   -0.021  107.9            -10.8            135.6            7.8
H17   -3.621  -0.110  -2.504  -3.793  0.095   -2.567  -187.6           -7.0             67.0             13.3
H18   -2.455  0.872   -3.388  -2.539  0.880   -3.545  -5.9             56.8             -37.4            3.4
H19   -2.505  -0.863  -3.523  -2.624  -0.879  -3.478  -9.8             -2.0             -13.7            0.3
H20   -2.080  -2.043  -1.562  -1.929  -2.105  -1.417  25.9             35.5             78.5             6.5
H21   -3.177  -1.219  -0.440  -3.169  -1.186  -0.557  54.6             17.2             12.2             -0.2
H22   -1.494  -1.120  0.062   -1.521  -1.240  0.065   216.1            -31.6            275.8            -0.6
H23   1.486   -0.035  -2.157  1.540   -0.130  -2.155  -20.4            10.8             64.3             -1.0
H24   -0.247  -0.031  0.469   0.009   0.016   0.555   94.4             -5.7             7.5              12.3
H25   2.814   -0.149  -0.349  2.927   -0.141  -0.339  97.7             -2.8             -92.8            5.0
H26   4.643   -0.153  1.822   4.605   -0.149  1.904   -31.9            10.4             34.8             2.1
H27   3.868   -0.032  4.578   4.065   -0.045  4.592   46.1             -0.4             48.0             4.9
H28   1.476   0.018   4.698   1.342   0.081   4.722   -143.0           -3.3             200.9            11.9

Sum of the work: 239.9 kcal/mol. Energy above the relaxed shape: 239.3 kcal/mol

F[C@@H]1C[C@H]1/C=C/OC(F)(F)F:

atom  x (Å)   y (Å)   z (Å)   x0 (Å)  y0 (Å)  z0 (Å)  Fx (kcal/mol/Å)  Fy (kcal/mol/Å)  Fz (kcal/mol/Å)  work (kcal/mol)
F1    -0.893  -1.996  -3.154  -0.817  -1.899  -3.215  16.2             9.6              4.7              0.9
C2    -0.393  -1.524  -1.923  -0.415  -1.556  -1.955  -57.1            -47.8            -76.6            2.6
C3    -1.469  -1.291  -0.989  -1.477  -1.260  -0.957  -6.8             6.7              51.1             0.9
C4    -0.627  -0.169  -1.594  -0.625  -0.142  -1.530  23.0             28.1             59.0             2.3
C5    0.434   0.484   -0.788  0.406   0.554   -0.731  11.3             26.3             58.9             2.4
C6    0.489   0.612   0.575   0.385   0.602   0.593   -106.3           -61.3            -32.7            5.5
O7    1.403   1.205   1.302   1.416   1.241   1.269   64.7             36.7             -9.4             1.2
C8    1.191   1.424   2.613   1.231   1.400   2.592   152.8            -100.8           -18.4            4.5
F9    1.048   0.251   3.248   1.091   0.232   3.225   14.5             -16.8            8.4              0.4
F10   2.338   2.014   3.076   2.284   2.020   3.080   -34.0            -9.4             -8.6             0.9
F11   0.204   2.038   2.863   0.142   2.120   2.867   -143.8           120.4            34.9             9.5
H12   0.460   -2.030  -1.684  0.482   -2.078  -1.657  48.0             -23.7            17.0             1.3
H13   -1.303  -1.636  0.058   -1.318  -1.586  0.059   -8.5             14.3             -22.7            0.4
H14   -2.483  -1.264  -1.365  -2.494  -1.312  -1.311  4.4              -10.4            1.0              0.3
H15   -1.117  0.463   -2.261  -1.122  0.459   -2.279  -17.1            15.9             -25.7            0.2
H16   1.198   1.034   -1.280  1.217   1.041   -1.258  14.8             3.5              -18.1            0.0
H17   -0.351  0.174   1.207   -0.384  0.166   1.212   23.8             8.8              -23.1            -0.5

Sum of the work: 32.9 kcal/mol. Energy above the relaxed shape: 30.5 kcal/mol

NC(=O)[C@@H](F)c1ccccc1:

atom  x (Å)   y (Å)   z (Å)   x0 (Å)  y0 (Å)  z0 (Å)  Fx (kcal/mol/Å)  Fy (kcal/mol/Å)  Fz (kcal/mol/Å)  work (kcal/mol)
N1    -2.193  1.341   -1.483  -2.288  1.421   -1.534  -294.4           -16.1            -138.4           16.9
C2    -1.014  1.244   -1.613  -0.957  1.251   -1.670  306.8            -41.8            -102.0           11.5
O3    -0.336  0.863   -2.690  -0.405  0.881   -2.686  -63.7            31.3             89.1             2.7
C4    -0.205  1.634   -0.363  -0.139  1.526   -0.412  93.7             -101.7           -55.3            9.9
F5    -0.942  2.319   0.427   -0.905  2.244   0.499   -44.3            55.4             66.5             -0.5
C6    0.307   0.182   0.391   0.347   0.243   0.215   201.7            245.8            -662.1           69.8
C7    1.210   -0.574  -0.463  1.235   -0.569  -0.489  29.6             -26.9            39.6             -0.2
C8    1.733   -1.740  0.182   1.679   -1.759  0.074   13.2             14.0             -117.6           5.9
C9    1.329   -2.243  1.379   1.244   -2.142  1.339   -56.4            104.5            -16.9            8.0
C10   0.419   -1.354  1.891   0.361   -1.330  2.039   -32.3            -41.7            130.7            10.1
C11   -0.055  -0.114  1.385   -0.090  -0.138  1.479   -221.0           -158.8           595.6            33.8
H12   -2.981  1.260   -2.410  -2.874  1.267   -2.333  84.5             -1.3             77.5             7.5
H13   -2.669  1.699   -0.758  -2.670  1.800   -0.690  -28.3            32.4             76.3             4.2
H14   0.763   2.139   -0.711  0.698   2.158   -0.704  -35.8            -7.7             13.9             1.1
H15   1.638   -0.259  -1.458  1.558   -0.276  -1.477  -24.2            -6.5             31.7             0.7
H16   2.284   -2.383  -0.491  2.365   -2.387  -0.476  15.6             2.2              1.6              0.6
H17   1.635   -3.105  1.807   1.592   -3.067  1.776   18.6             -55.4            29.7             -1.9
H18   0.053   -1.628  2.934   0.022   -1.619  3.024   4.4              10.4             -30.6            -1.4
H19   -0.763  0.561   2.050   -0.773  0.495   2.026   32.3             -38.1            -29.3            1.4

Sum of the work: 180.2 kcal/mol. Energy above the relaxed shape: 158.6 kcal/mol